Electron affinities of radicals, computed (isolated molecules, 298.15 K, from a machine-learned potential, ±0.6 kcal/mol)

| radical | anion | electron affinity (kcal/mol) |
| --- | --- | --- |
| [CH2]C(=O)OCC(=O)c1ccc(C)cc1 | [CH2-]C(=O)OCC(=O)c1ccc(C)cc1 | 51.6 |
| CC(=O)O[CH]C(=O)c1ccc(C)cc1 | CC(=O)O[CH-]C(=O)c1ccc(C)cc1 | 50.8 |